**Molecules in contact, calculated (gas phase, best geometry found, against the relaxed molecules far apart, ±0.4 kJ/mol)**

| pair | energy gained on contact (kJ/mol) | closest contact |
| --- | --- | --- |
| O=CC[C@@H](O)Br with acetic acid (CC(=O)O) | 41.3 | H···O 1.78 Å |
| O=C(Br)CCO with furan (c1ccoc1) | 14.4 | H···O 2.62 Å |
| tetrahydrofuran (C1CCOC1) with sulfur dioxide (O=S=O) | 34.0 | H···O 2.39 Å |
| tetramethylammonium (C[N+](C)(C)C) with c1cnc[nH]1 | 71.5 | H···N 2.38 Å |
| [C-]#[N+]CC(F)F with ethane (CC) | 8.0 | H···H 2.37 Å |
| acetonitrile (CC#N) with cyclopentadiene (C1=CCC=C1) | 16.0 | H···H 2.62 Å |

19
O=CC[C@@H](O)Br and CC(=O)O, energy gained on contact 41.3 kJ/mol
O -0.2320 0.1734 -3.5940
C -0.5867 1.3121 -3.4214
C -1.0185 1.8716 -2.0870
C -0.6058 0.9749 -0.9517
O 0.7167 1.1096 -0.7104
Br -1.6973 1.5429 0.6785
H -0.6455 2.0191 -4.2668
H -0.5838 2.8618 -1.9461
H -2.1025 1.9951 -2.1200
H -0.9311 -0.0542 -1.0726
H 1.0002 0.3765 -0.1349
C 1.3339 -2.5009 2.8366
C 0.7551 -1.3786 2.0359
O 1.1984 -1.0016 0.9714
O -0.3141 -0.8443 2.6183
H 2.2576 -2.8371 2.3814
H 1.5059 -2.1717 3.8583
H 0.6157 -3.3180 2.8699
H -0.6662 -0.1306 2.0545

20
O=C(Br)CCO and c1ccoc1, energy gained on contact 14.4 kJ/mol
O -2.6859 0.1880 -0.5514
C -1.9428 0.8297 0.1072
Br -1.8811 2.7882 -0.0993
C -0.9775 0.3480 1.1423
C -1.0791 -1.1478 1.3566
O -0.0884 -1.4710 2.3205
H -1.1647 0.8928 2.0678
H 0.0260 0.6249 0.8129
H -2.0781 -1.4085 1.7132
H -0.9004 -1.6700 0.4164
H -0.1062 -2.4179 2.4647
C 1.0494 1.0198 -1.8951
C 2.1197 0.9411 -0.9454
C 2.1308 -0.3380 -0.4975
O 1.1496 -1.0641 -1.0972
C 0.5020 -0.2182 -1.9456
H 0.7278 1.8810 -2.4526
H 2.7827 1.7294 -0.6377
H 2.7318 -0.8655 0.2191
H -0.3155 -0.6421 -2.4988

16
C1CCOC1 and O=S=O, energy gained on contact 34.0 kJ/mol
C -0.2982 0.8250 -1.0311
C 1.0454 1.1031 -0.3618
C 1.1486 -0.0316 0.6549
O 0.2890 -1.0866 0.1791
C -0.2967 -0.6899 -1.0682
H -0.3883 1.2717 -2.0186
H -1.1209 1.1753 -0.4078
H 1.8486 1.0327 -1.0951
H 1.0986 2.0802 0.1119
H 2.1585 -0.4265 0.7513
H 0.7891 0.2696 1.6390
H 0.3180 -1.0678 -1.8891
H -1.2875 -1.1335 -1.1243
O -2.6254 -1.1538 0.9726
S -1.5837 -1.5641 1.8699
O -1.0952 -0.6039 2.8173